Bonds broken and formed (computed, isolated molecules, 298.15 K, bond dissociation enthalpies in kcal/mol, machine-learned potential, ±0.4 kcal/mol):

NC(=O)CC(O)O + hydrogen ([H][H]) → NC(=O)CCO + water (O); broken C-O in NC(=O)CC(O)O 99.2, H-H in hydrogen ([H][H]) 104.1; formed C-H in NC(=O)CCO 94.1, O-H in water (O) 118.6; ΔH 203.3 - 212.7 = -9.4 kcal/mol